# Bond dissociation enthalpy by substituent (calculated, gas phase, 298.15 K, machine-learned potential, ±0.5 kcal/mol)

{"substituent": "carboxy", "molecule": "O=C(O)c1ccc([N+](=O)[O-])o1", "product": "O=C(O)c1c[c]c([N+](=O)[O-])o1 + [H]", "bond_dissociation_enthalpy_kcal_per_mol": 122.5}
{"substituent": "acetamido", "molecule": "CC(=O)Nc1ccc([N+](=O)[O-])o1", "product": "CC(=O)Nc1c[c]c([N+](=O)[O-])o1 + [H]", "bond_dissociation_enthalpy_kcal_per_mol": 122.0}
{"substituent": "aminomethyl", "molecule": "NCc1ccc([N+](=O)[O-])o1", "product": "NCc1c[c]c([N+](=O)[O-])o1 + [H]", "bond_dissociation_enthalpy_kcal_per_mol": 121.8}
{"substituent": "methoxycarbonyl", "molecule": "COC(=O)c1ccc([N+](=O)[O-])o1", "product": "COC(=O)c1c[c]c([N+](=O)[O-])o1 + [H]", "bond_dissociation_enthalpy_kcal_per_mol": 122.4}
{"substituent": "methyl", "molecule": "Cc1ccc([N+](=O)[O-])o1", "product": "Cc1c[c]c([N+](=O)[O-])o1 + [H]", "bond_dissociation_enthalpy_kcal_per_mol": 121.9}
{"substituent": "trifluoromethyl", "molecule": "O=[N+]([O-])c1ccc(C(F)(F)F)o1", "product": "O=[N+]([O-])c1[c]cc(C(F)(F)F)o1 + [H]", "bond_dissociation_enthalpy_kcal_per_mol": 122.8}
{"substituent": "acetyl", "molecule": "CC(=O)c1ccc([N+](=O)[O-])o1", "product": "CC(=O)c1c[c]c([N+](=O)[O-])o1 + [H]", "bond_dissociation_enthalpy_kcal_per_mol": 122.2}
{"substituent": "methylthio", "molecule": "CSc1ccc([N+](=O)[O-])o1", "product": "CSc1c[c]c([N+](=O)[O-])o1 + [H]", "bond_dissociation_enthalpy_kcal_per_mol": 121.8}
{"substituent": "chloro", "molecule": "O=[N+]([O-])c1ccc(Cl)o1", "product": "O=[N+]([O-])c1[c]cc(Cl)o1 + [H]", "bond_dissociation_enthalpy_kcal_per_mol": 122.2}
{"substituent": "nitro", "molecule": "O=[N+]([O-])c1ccc([N+](=O)[O-])o1", "product": "O=[N+]([O-])c1[c]cc([N+](=O)[O-])o1 + [H]", "bond_dissociation_enthalpy_kcal_per_mol": 122.8}
{"substituent": "ethyl", "molecule": "CCc1ccc([N+](=O)[O-])o1", "product": "CCc1c[c]c([N+](=O)[O-])o1 + [H]", "bond_dissociation_enthalpy_kcal_per_mol": 121.8}
{"substituent": "bromo", "molecule": "O=[N+]([O-])c1ccc(Br)o1", "product": "O=[N+]([O-])c1[c]cc(Br)o1 + [H]", "bond_dissociation_enthalpy_kcal_per_mol": 122.1}
{"substituent": "methoxy", "molecule": "COc1ccc([N+](=O)[O-])o1", "product": "COc1c[c]c([N+](=O)[O-])o1 + [H]", "bond_dissociation_enthalpy_kcal_per_mol": 121.8}
{"substituent": "carbamoyl", "molecule": "NC(=O)c1ccc([N+](=O)[O-])o1", "product": "NC(=O)c1c[c]c([N+](=O)[O-])o1 + [H]", "bond_dissociation_enthalpy_kcal_per_mol": 122.3}
{"substituent": "vinyl", "molecule": "C=Cc1ccc([N+](=O)[O-])o1", "product": "C=Cc1c[c]c([N+](=O)[O-])o1 + [H]", "bond_dissociation_enthalpy_kcal_per_mol": 122.1}
{"substituent": "cyano", "molecule": "N#Cc1ccc([N+](=O)[O-])o1", "product": "N#Cc1c[c]c([N+](=O)[O-])o1 + [H]", "bond_dissociation_enthalpy_kcal_per_mol": 122.9}
{"substituent": "ethynyl", "molecule": "C#Cc1ccc([N+](=O)[O-])o1", "product": "C#Cc1c[c]c([N+](=O)[O-])o1 + [H]", "bond_dissociation_enthalpy_kcal_per_mol": 122.3}
{"substituent": "formyl", "molecule": "O=Cc1ccc([N+](=O)[O-])o1", "product": "O=Cc1c[c]c([N+](=O)[O-])o1 + [H]", "bond_dissociation_enthalpy_kcal_per_mol": 122.3}
{"substituent": "fluoro", "molecule": "O=[N+]([O-])c1ccc(F)o1", "product": "O=[N+]([O-])c1[c]cc(F)o1 + [H]", "bond_dissociation_enthalpy_kcal_per_mol": 122.3}
{"substituent": "H", "molecule": "2-nitrofuran, O=[N+]([O-])c1ccco1", "product": "O=[N+]([O-])c1[c]cco1 + [H]", "bond_dissociation_enthalpy_kcal_per_mol": 122.2}

{"substituent": "methyl", "molecule": "CCC(=N)C(=O)OC", "product": "[CH2]C + COC(=O)[C]=N", "bond_dissociation_enthalpy_kcal_per_mol": 91.6}
{"substituent": "propynyl", "molecule": "CC#CCC(=N)C(=O)OC", "product": "[CH2]C#CC + COC(=O)[C]=N", "bond_dissociation_enthalpy_kcal_per_mol": 78.7}
{"substituent": "trimethylsilyl", "molecule": "COC(=O)C(=N)C[Si](C)(C)C", "product": "COC(=O)[C]=N + [CH2][Si](C)(C)C", "bond_dissociation_enthalpy_kcal_per_mol": 92.1}
{"substituent": "H", "molecule": "COC(=O)C(C)=N", "product": "COC(=O)[C]=N + [CH3]", "bond_dissociation_enthalpy_kcal_per_mol": 92.6}
{"substituent": "formyl", "molecule": "COC(=O)C(=N)CC=O", "product": "COC(=O)[C]=N + [CH2]C=O", "bond_dissociation_enthalpy_kcal_per_mol": 84.2}
{"substituent": "methylsulfinyl", "molecule": "COC(=O)C(=N)CS(C)=O", "product": "COC(=O)[C]=N + [CH2]S(C)=O", "bond_dissociation_enthalpy_kcal_per_mol": 91.6}

{"substituent": "fluoromethyl", "molecule": "O=C(CCF)COC(F)(F)F", "product": "O=[C]COC(F)(F)F + [CH2]CF", "bond_dissociation_enthalpy_kcal_per_mol": 85.7}
{"substituent": "acetoxy", "molecule": "CC(=O)OCC(=O)COC(F)(F)F", "product": "[CH2]OC(C)=O + O=[C]COC(F)(F)F", "bond_dissociation_enthalpy_kcal_per_mol": 83.5}
{"substituent": "isopropenyl", "molecule": "C=C(C)CC(=O)COC(F)(F)F", "product": "[CH2]C(=C)C + O=[C]COC(F)(F)F", "bond_dissociation_enthalpy_kcal_per_mol": 72.5}
{"substituent": "methylsulfonyl", "molecule": "CS(=O)(=O)CC(=O)COC(F)(F)F", "product": "[CH2]S(C)(=O)=O + O=[C]COC(F)(F)F", "bond_dissociation_enthalpy_kcal_per_mol": 86.8}
{"substituent": "hydroxy", "molecule": "O=C(CO)COC(F)(F)F", "product": "O=[C]COC(F)(F)F + [CH2]O", "bond_dissociation_enthalpy_kcal_per_mol": 83.6}
{"substituent": "H", "molecule": "CC(=O)COC(F)(F)F", "product": "[CH3] + O=[C]COC(F)(F)F", "bond_dissociation_enthalpy_kcal_per_mol": 86.7}